Bond strengths (calculated, gas phase, 298.15 K, machine-learned potential, ±1.9 kJ/mol):

c1cc2c(o1)COCO2:

bond: radicals formed; bond dissociation enthalpy (kJ/mol)
C-H: [CH]1OCOc2ccoc21 + [H]; 347
C-H: [CH]1OCc2occc2O1 + [H]; 406
C-H: [c]1cc2c(o1)COCO2 + [H]; 502
C-H: [c]1coc2c1OCOC2 + [H]; 506

c1cc2c(o1)NCC2:

N-H: c1cc2c(o1)[N]CC2 + [H]; 302
C-H: [CH]1CNc2occc21 + [H]; 362
C-H: [CH]1Cc2ccoc2N1 + [H]; 385
C-H: [c]1cc2c(o1)NCC2 + [H]; 497
C-H: [c]1coc2c1CCN2 + [H]; 497

c1cc2c(o1)OCC2:

C-H: [CH]1COc2occc21 + [H]; 364
C-H: [CH]1Cc2ccoc2O1 + [H]; 400
C-H: [c]1coc2c1CCO2 + [H]; 497
C-H: [c]1cc2c(o1)OCC2 + [H]; 502